**Vibrations (calculated, gas phase, harmonic)**

Nc1onc(C(=O)O/C=N\O)c1/C=N/O, C6H6N4O5:

Vibrational wavenumbers, cm⁻¹: 26, 57, 69, 86, 126, 143, 146, 166, 212, 304, 324, 335, 337, 358, 363, 385, 409, 412, 451, 534, 572, 573, 619, 700, 733, 775, 791, 835, 880, 882, 935, 963, 986, 992, 1059, 1078, 1131, 1209, 1290, 1304, 1321, 1396, 1399, 1427, 1500, 1546, 1597, 1658, 1689, 1727, 1837, 3174, 3262, 3551, 3706, 3842, 3844
Zero-point energy: 371.0 kJ/mol
Entropy at 298.15 K (vibrations below 60 cm^-1 counted as 60): 500.6 J/(mol K)
Rotational constants (GHz): 0.754, 0.478, 0.293

Nc1onc(C(=O)O/C=N\O)c1/C=N\O, C6H6N4O5:

Vibrational wavenumbers, cm⁻¹: 14, 50, 70, 86, 90, 136, 159, 207, 248, 278, 313, 334, 352, 403, 415, 421, 440, 524, 569, 578, 591, 612, 635, 714, 728, 763, 797, 840, 872, 886, 903, 927, 954, 962, 1046, 1078, 1120, 1230, 1294, 1329, 1340, 1369, 1403, 1409, 1492, 1542, 1610, 1687, 1702, 1728, 1799, 3212, 3266, 3531, 3675, 3842, 3842
Zero-point energy: 373.4 kJ/mol
Entropy at 298.15 K (vibrations below 60 cm^-1 counted as 60): 494.7 J/(mol K)
Rotational constants (GHz): 1.377, 0.305, 0.254

CC(=O)O[C@@H]1CC[C@@H](CN)C1, C8H15NO2:

Vibrational wavenumbers, cm⁻¹: 23, 51, 70, 86, 116, 128, 190, 217, 253, 307, 385, 407, 453, 465, 582, 609, 642, 724, 798, 845, 847, 875, 909, 936, 960, 972, 1006, 1016, 1053, 1060, 1072, 1085, 1115, 1152, 1187, 1205, 1244, 1247, 1273, 1290, 1305, 1324, 1339, 1343, 1362, 1386, 1398, 1416, 1439, 1480, 1481, 1485, 1488, 1509, 1518, 1661, 1793, 2956, 3022, 3030, 3052, 3065, 3068, 3077, 3098, 3110, 3115, 3128, 3140, 3180, 3505, 3589
Zero-point energy: 602.4 kJ/mol
Entropy at 298.15 K (vibrations below 60 cm^-1 counted as 60): 457.0 J/(mol K)
Rotational constants (GHz): 2.545, 0.525, 0.498

O=S(=O)(Nc1cccc(F)c1)c1cccnn1, C10H8FN3O2S:

Vibrational wavenumbers, cm⁻¹: 20, 32, 50, 100, 122, 158, 224, 243, 258, 296, 315, 345, 371, 400, 439, 462, 499, 521, 553, 557, 599, 632, 639, 671, 698, 761, 765, 770, 797, 823, 885, 900, 922, 973, 986, 988, 1019, 1021, 1028, 1064, 1095, 1100, 1151, 1167, 1175, 1185, 1212, 1235, 1269, 1306, 1342, 1387, 1412, 1447, 1458, 1507, 1530, 1596, 1610, 1651, 1659, 3193, 3200, 3207, 3214, 3223, 3227, 3236, 3553
Zero-point energy: 463.3 kJ/mol
Entropy at 298.15 K (vibrations below 60 cm^-1 counted as 60): 493.1 J/(mol K)
Rotational constants (GHz): 0.646, 0.331, 0.281